Computed reaction enthalpies from bond strengths (isolated molecules, 298.15 K, bond dissociation enthalpies in kJ/mol, from a machine-learned potential, ±2 kJ/mol):

C=C(C)C1NC(=O)C1N + chlorine, ClCl → hydrogen chloride, Cl + C=C(C)C1(Cl)NC(=O)C1N; broken H-C in C=C(C)C1NC(=O)C1N 357.5, Cl-Cl in chlorine, ClCl 242.0; formed H-Cl in hydrogen chloride, Cl 431.1, C-Cl in C=C(C)C1(Cl)NC(=O)C1N 298.8; ΔH 599.5 - 729.9 = -130.4 kJ/mol

C=CC1C(=O)NC1c1ccccc1 + chloromethane, CCl → propene, C=CC + O=C1NC(c2ccccc2)C1Cl; broken C-C in C=CC1C(=O)NC1c1ccccc1 425.7, C-Cl in chloromethane, CCl 349.7; formed C-C in propene, C=CC 423.0, C-Cl in O=C1NC(c2ccccc2)C1Cl 345.7; ΔH 775.4 - 768.7 = 6.7 kJ/mol

C=CC1NC(=O)C1C1CO1 + chlorine, ClCl → hydrogen chloride, Cl + C=CC1NC(=O)C1(Cl)C1CO1; broken H-C in C=CC1NC(=O)C1C1CO1 411.6, Cl-Cl in chlorine, ClCl 242.0; formed H-Cl in hydrogen chloride, Cl 431.1, C-Cl in C=CC1NC(=O)C1(Cl)C1CO1 341.0; ΔH 653.6 - 772.1 = -118.5 kJ/mol